**Bond dissociation enthalpy by substituent (calculated, isolated molecules, 298.15 K, machine-learned potential, ±0.6 kcal/mol)**

substituent	molecule	product	bond dissociation enthalpy (kcal/mol)
benzyl	CS(=O)(=O)CCCCCCc1ccccc1	[CH2]S(C)(=O)=O + [CH2]CCCCc1ccccc1	93.8
acetyl	CC(=O)CCCCCS(C)(=O)=O	[CH2]CCCC(C)=O + [CH2]S(C)(=O)=O	93.8
methyl	CCCCCCS(C)(=O)=O	[CH2]CCCC + [CH2]S(C)(=O)=O	92.8
ethyl	CCCCCCCS(C)(=O)=O	[CH2]CCCCC + [CH2]S(C)(=O)=O	92.8
hydroxy	CS(=O)(=O)CCCCCO	[CH2]S(C)(=O)=O + [CH2]CCCO	93.4